Heats of reaction (computed, isolated molecules, 298.15 K, from a machine-learned potential, ±0.8 kcal/mol)

| reaction | ΔH (kcal/mol) |
| --- | --- |
| COC(=O)COC(=O)C(O)O + C (methane) ⇌ COC(=O)C(O)O + COC(C)=O (methyl acetate) | 1.2 |
| COC(=O)COC(=O)C(O)O + ClCl (chlorine) ⇌ O=C(COC(=O)C(O)O)OCCl + Cl (hydrogen chloride) | -27.1 |
| CC(=O)c1ccc2ccc(N)cc2n1 + C#N (hydrogen cyanide) ⇌ CC(O)(C#N)c1ccc2ccc(N)cc2n1 | -11.0 |
| CC(=O)c1ccc2ccc(N)cc2n1 + ClCl (chlorine) ⇌ CC(=O)c1cc(Cl)c2ccc(N)cc2n1 + Cl (hydrogen chloride) | -29.5 |
| CC(C)CNC(=O)c1cccc(C=O)c1 + C#N (hydrogen cyanide) ⇌ CC(C)CNC(=O)c1cccc(C(O)C#N)c1 | -7.8 |
| CC(C)CNC(=O)c1cccc(C=O)c1 + OO (hydrogen peroxide) ⇌ CC(C)CNC(=O)c1cccc(C(=O)O)c1 + O (water) | -87.2 |
| Cc1ccc2cccc(C(F)(F)F)c2c1 + O[N+](=O)[O-] (nitric acid) ⇌ Cc1ccc2cc([N+](=O)[O-])cc(C(F)(F)F)c2c1 + O (water) | -29.5 |
| Cc1ccc2cccc(C(F)(F)F)c2c1 + ClCl (chlorine) ⇌ Cc1ccc2cc(Cl)cc(C(F)(F)F)c2c1 + Cl (hydrogen chloride) | -28.6 |
| CCN=CCC(=O)OC + [H][H] (hydrogen) ⇌ CCNCCC(=O)OC | -20.7 |
| CCN=CCC(=O)OC + ClCl (chlorine) ⇌ CCN=CC(Cl)C(=O)OC + Cl (hydrogen chloride) | -24.8 |
| CC(=O)Oc1cc(C)cc(C(N)=O)c1 + O[N+](=O)[O-] (nitric acid) ⇌ CC(=O)Oc1cc(C)cc(C(N)=O)c1[N+](=O)[O-] + O (water) | -22.5 |
| CC(=O)Oc1cc(C)cc(C(N)=O)c1 + ClCl (chlorine) ⇌ CC(=O)Oc1cc(C(N)=O)cc(C)c1Cl + Cl (hydrogen chloride) | -28.6 |
| CCCCCO[N+](=O)[O-] + C (methane) ⇌ CC (ethane) + CCCCO[N+](=O)[O-] | 2.7 |
| CCCCCO[N+](=O)[O-] + ClCl (chlorine) ⇌ CCC(Cl)CCO[N+](=O)[O-] + Cl (hydrogen chloride) | -31.8 |